Conformers, computed (isolated molecules, atoms numbered as in the SMILES, hydrogens last, ±0.4 kJ/mol)

FCO/C=C/C1CCC1:

| conformer | shape | energy above the lowest (kJ/mol) |
| --- | --- | --- |
| 1 | F1-C2-O3-C4 75°; C2-O3-C4-C5 -13°; C4-C5-C6-C7 -128° | 0.0 |
| 2 | F1-C2-O3-C4 73°; C2-O3-C4-C5 -167°; C4-C5-C6-C7 -127° | 2.7 |
| 3 | F1-C2-O3-C4 -73°; C2-O3-C4-C5 168°; C4-C5-C6-C7 10° | 4.9 |
| 4 | F1-C2-O3-C4 74°; C2-O3-C4-C5 -169°; C4-C5-C6-C7 130° | 7.7 |

O=C(O)N(c1ccccc1)C(F)(F)F:

| conformer | shape | energy above the lowest (kJ/mol) |
| --- | --- | --- |
| 1 | O1-C2-O3-H15 0°; O1-C2-N4-C5 -168°; C2-N4-C5-C6 -96°; C2-N4-C11-F12 -65° | 0.0 |
| 2 | O1-C2-O3-H15 0°; O1-C2-N4-C5 -8°; C2-N4-C5-C6 89°; C2-N4-C11-F12 -178° | 1.1 |
| 3 | O1-C2-O3-H15 180°; O1-C2-N4-C5 -165°; C2-N4-C5-C6 -100°; C2-N4-C11-F12 -64° | 14.7 |
| 4 | O1-C2-O3-H15 -170°; O1-C2-N4-C5 -4°; C2-N4-C5-C6 -80°; C2-N4-C11-F12 -56° | 19.8 |

N#C[C@](O)(C[C@H]1CO1)[C@H]1CO1:

| conformer | shape | energy above the lowest (kJ/mol) |
| --- | --- | --- |
| 1 | C2-C3-O4-H12 78°; C2-C3-C5-C6 -59°; C3-C5-C6-C7 -145°; C2-C3-C9-C10 -155°; hydrogen bond O4-H···O11 2.15 Å | 0.0 |
| 2 | C2-C3-O4-H12 76°; C2-C3-C5-C6 58°; C3-C5-C6-C7 90°; C2-C3-C9-C10 -155°; hydrogen bond O4-H···O11 2.18 Å | 5.8 |
| 3 | C2-C3-O4-H12 76°; C2-C3-C5-C6 -60°; C3-C5-C6-C7 91°; C2-C3-C9-C10 -156°; hydrogen bond O4-H···O11 2.17 Å | 7.7 |
| 4 | C2-C3-O4-H12 72°; C2-C3-C5-C6 178°; C3-C5-C6-C7 96°; C2-C3-C9-C10 -151°; hydrogen bond O4-H···O11 2.23 Å | 8.3 |
| 5 | C2-C3-O4-H12 72°; C2-C3-C5-C6 57°; C3-C5-C6-C7 -156°; C2-C3-C9-C10 -153°; hydrogen bond O4-H···O11 2.22 Å | 10.1 |

N#C[C@](O)(C[C@H]1CO1)[C@@H]1CO1:

| conformer | shape | energy above the lowest (kJ/mol) |
| --- | --- | --- |
| 1 | C2-C3-O4-H12 153°; C2-C3-C5-C6 -54°; C3-C5-C6-C7 -145°; C2-C3-C9-C10 -82°; hydrogen bond O4-H···O11 2.05 Å | 0.0 |
| 2 | C2-C3-O4-H12 -154°; C2-C3-C5-C6 -178°; C3-C5-C6-C7 -132°; C2-C3-C9-C10 -97°; hydrogen bond O4-H···O8 1.94 Å | 0.5 |
| 3 | C2-C3-O4-H12 156°; C2-C3-C5-C6 60°; C3-C5-C6-C7 94°; C2-C3-C9-C10 -84°; hydrogen bond O4-H···O11 2.10 Å | 6.0 |
| 4 | C2-C3-O4-H12 150°; C2-C3-C5-C6 179°; C3-C5-C6-C7 92°; C2-C3-C9-C10 -80°; hydrogen bond O4-H···O11 2.06 Å | 7.8 |
| 5 | C2-C3-O4-H12 162°; C2-C3-C5-C6 -57°; C3-C5-C6-C7 88°; C2-C3-C9-C10 -88°; hydrogen bond O4-H···O11 2.17 Å | 8.0 |

N#C[C@](O)(C[C@@H]1CO1)[C@H]1CO1:

| conformer | shape | energy above the lowest (kJ/mol) |
| --- | --- | --- |
| 1 | C2-C3-O4-H12 77°; C2-C3-C5-C6 179°; C3-C5-C6-C7 150°; C2-C3-C9-C10 -153°; hydrogen bond O4-H···O11 2.16 Å | 0.0 |
| 2 | C2-C3-O4-H12 -84°; C2-C3-C5-C6 56°; C3-C5-C6-C7 128°; C2-C3-C9-C10 -19°; hydrogen bond O4-H···O8 1.96 Å | 1.0 |
| 3 | C2-C3-O4-H12 -83°; C2-C3-C5-C6 55°; C3-C5-C6-C7 129°; C2-C3-C9-C10 71°; hydrogen bond O4-H···O8 1.95 Å | 6.2 |
| 4 | C2-C3-O4-H12 76°; C2-C3-C5-C6 -58°; C3-C5-C6-C7 -94°; C2-C3-C9-C10 -155°; hydrogen bond O4-H···O11 2.18 Å | 8.8 |

N#C[C@](O)(C[C@@H]1CO1)[C@@H]1CO1:

| conformer | shape | energy above the lowest (kJ/mol) |
| --- | --- | --- |
| 1 | C2-C3-O4-H12 71°; C2-C3-C5-C6 178°; C3-C5-C6-C7 151°; C2-C3-C9-C10 10° | 0.0 |
| 2 | C2-C3-O4-H12 158°; C2-C3-C5-C6 61°; C3-C5-C6-C7 -96°; C2-C3-C9-C10 -85°; hydrogen bond O4-H···O11 2.12 Å | 3.5 |
| 3 | C2-C3-O4-H12 142°; C2-C3-C5-C6 -174°; C3-C5-C6-C7 151°; C2-C3-C9-C10 -74°; hydrogen bond O4-H···O11 1.97 Å | 3.7 |
| 4 | C2-C3-O4-H12 68°; C2-C3-C5-C6 -58°; C3-C5-C6-C7 -94°; C2-C3-C9-C10 12° | 6.3 |
| 5 | C2-C3-O4-H12 157°; C2-C3-C5-C6 -178°; C3-C5-C6-C7 -93°; C2-C3-C9-C10 -83°; hydrogen bond O4-H···O11 2.12 Å | 6.7 |